## Computed deprotonation enthalpies of Nc1cncc(Cl)c1S(N)(=O)=O (isolated molecules, 298.15 K, machine-learned potential, ±0.5 kcal/mol)

ion formed: atom; deprotonation enthalpy (kcal/mol)
[NH-]S(=O)(=O)c1c(N)cncc1Cl: N; 332.7
[NH-]c1cncc(Cl)c1S(N)(=O)=O: N; 343.7